Electron affinities of radicals (calculated, gas phase, 298.15 K, ±2 kJ/mol)

{"radical": "CSc1cccc(S(=O)(=O)[N]CC2CC2)c1", "anion": "CSc1cccc(S(=O)(=O)[N-]CC2CC2)c1", "electron_affinity_kj_per_mol": 318.9}
{"radical": "[O]C1CCCC(C2CC2)C1", "anion": "[O-]C1CCCC(C2CC2)C1", "electron_affinity_kj_per_mol": 193.2}